# Computed electron affinities of radicals (gas phase, 298.15 K, ±0.5 kcal/mol)

radical,anion,electron affinity (kcal/mol)
CC[C](O)C(C)=O,CC[C-](O)C(C)=O,29.6
CC(=O)[C](O)F,CC(=O)[C-](O)F,32.1
CC(=O)N[C](O)C(C)=O,CC(=O)N[C-](O)C(C)=O,34.5
CC(=O)[C](O)CN,CC(=O)[C-](O)CN,35.2
CC(=O)O[C](O)C(C)=O,CC(=O)O[C-](O)C(C)=O,38.6
CC(=O)[C](O)C1CO1,CC(=O)[C-](O)C1CO1,40.8
CC(=O)[C](O)S(C)=O,CC(=O)[C-](O)S(C)=O,49.3
[CH2]C(=O)NC(O)C(C)=O,[CH2-]C(=O)NC(O)C(C)=O,51.4
[CH2]C(=O)C(O)CC,[CH2-]C(=O)C(O)CC,52.7
[CH2]S(=O)C(O)C(C)=O,[CH2-]S(=O)C(O)C(C)=O,54.0
CCC([O])C(C)=O,CCC([O-])C(C)=O,54.4
[CH2]C(=O)C(O)C1CO1,[CH2-]C(=O)C(O)C1CO1,55.7
[CH2]C(=O)C(O)CN,[CH2-]C(=O)C(O)CN,56.3
[CH2]C(=O)OC(O)C(C)=O,[CH2-]C(=O)OC(O)C(C)=O,56.3
[CH2]C(=O)C(O)NC(C)=O,[CH2-]C(=O)C(O)NC(C)=O,57.6
CC(=O)C([O])CN,CC(=O)C([O-])CN,57.9
CC(=O)C([O])C1CO1,CC(=O)C([O-])C1CO1,60.1
[CH2]C(=O)C(O)F,[CH2-]C(=O)C(O)F,60.1
[CH2]C(=O)C(O)OC(C)=O,[CH2-]C(=O)C(O)OC(C)=O,60.4
[CH2]C(=O)C(O)S(C)=O,[CH2-]C(=O)C(O)S(C)=O,64.7
CC(=O)NC([O])C(C)=O,CC(=O)NC([O-])C(C)=O,66.5
[CH2]C(=O)C(O)[N+](=O)[O-],[CH2-]C(=O)C(O)[N+](=O)[O-],69.2
CC(=O)C([O])F,CC(=O)C([O-])F,71.5
CC(=O)[N]C(O)C(C)=O,CC(=O)[N-]C(O)C(C)=O,76.2